## Heats of reaction, computed (isolated molecules, 298.15 K, ±0.5 kcal/mol)

reaction: reaction enthalpy (kcal/mol) | ΔG (kcal/mol)
CC#CC=NC + hydrogen, [H][H] → CC=CC=NC: -43.5 | -33.6
CC#CC=NC + chlorine, ClCl → CN=CC#CCCl + hydrogen chloride, Cl: -23.5 | -22.9
CC#CC=NC + chlorine, ClCl → CC#CC=NCCl + hydrogen chloride, Cl: -27.7 | -27.1
CC#CC=NC + methane, C → propyne, C#CC + CC=NC: 3.9 | 3.8